Calculated positions (Å), a relaxed molecule. Atoms in the order of the SMILES, hydrogens last

## CC(=O)NCNC(=O)[C@@H](N)B(O)O

atom x y z
C1 0.363 -0.621 3.535
C2 1.192 -0.014 2.434
O3 2.261 -0.483 2.086
N4 0.672 1.104 1.848
C5 1.292 1.639 0.663
N6 0.994 0.885 -0.533
C7 -0.251 0.885 -1.028
O8 -1.157 1.577 -0.553
C9 -0.509 -0.037 -2.202
N10 0.684 -0.768 -2.618
B11 -1.747 -0.981 -1.849
O12 -2.783 -0.540 -1.105
O13 -1.725 -2.245 -2.355
H14 -0.087 -1.539 3.162
H15 1.018 -0.880 4.361
H16 -0.424 0.045 3.885
H17 -0.298 1.324 1.994
H18 2.368 1.629 0.808
H19 0.939 2.657 0.529
H20 1.613 0.167 -0.877
H21 -0.893 0.627 -2.987
H22 1.130 -0.333 -3.411
H23 0.443 -1.714 -2.879
H24 -2.591 0.361 -0.795
H25 -2.507 -2.743 -2.110

Double bonds: C2=O3, C7=O8

C9 [C@@H]: H21, N10, B11 clockwise seen from C7